Calculated heats of reaction (gas phase, 298.15 K, from a machine-learned potential, ±0.03 eV)

| reaction | reaction enthalpy (eV) |
| --- | --- |
| O=C(O)CN=CCC(F)(F)F + methane, C ⇌ acetic acid, CC(=O)O + CN=CCC(F)(F)F | 0.010 |
| O=C(O)CN=CCC(F)(F)F + chlorine, ClCl ⇌ O=C(O)C(Cl)N=CCC(F)(F)F + hydrogen chloride, Cl | -1.205 |
| O=C(O)CN=CCC1CC1 + methanol, CO ⇌ COC(=O)CN=CCC1CC1 + water, O | -0.156 |
| O=C(O)CN=CCC1CC1 + chlorine, ClCl ⇌ O=C(O)CN=CCC1(Cl)CC1 + hydrogen chloride, Cl | -1.268 |
| O=C(O)CN=CCCl + chlorine, ClCl ⇌ O=C(O)CN=CC(Cl)Cl + hydrogen chloride, Cl | -1.095 |
| O=C(O)CN=CCCl + chlorine, ClCl ⇌ O=C(O)C(Cl)N=CCCl + hydrogen chloride, Cl | -1.197 |